Enthalpies of isomers (computed, gas phase, 298.15 K)

**C11H11Br (±2 kJ/mol)**

| isomer | ΔH relative to the lowest isomer listed (kJ/mol) |
| --- | --- |
| Br/C=C\C=C\Cc1ccccc1 | 0.0 |
| C=Cc1cc(Br)cc(C2CC2)c1 | 30.1 |
| BrCC#CCCc1ccccc1 | 62.1 |

**C17H32N3OPS2 (±1.4 kJ/mol)**

| isomer | ΔH relative to the lowest isomer listed (kJ/mol) |
| --- | --- |
| CP(C)[C@@]12CCCSCC[C@@H]1[C@@H](CO)[C@H]2/N=C(\S)[C@@H]1CCNCN1 | 0.0 |
| CP(C)[C@@]12CCCSCC[C@@H]1[C@H](CO)[C@H]2/N=C(/S)[C@@H]1CCNCN1 | 41.6 |
| CP(C)[C@@]12CCCSCC[C@@H]1[C@@H](CO)[C@@H]2/N=C(\S)[C@H]1CCNCN1 | 8.4 |
| CP(C)[C@@]12CCCSCC[C@@H]1[C@@H](CO)[C@@H]2/N=C(/S)[C@H]1CCNCN1 | 4.6 |

**C16H13ClO (±1.2 kJ/mol)**

| isomer | ΔH relative to the lowest isomer listed (kJ/mol) |
| --- | --- |
| C=C(/C=C/c1ccc(Cl)cc1)Oc1ccccc1 | 0.0 |
| C=C(/C=C\c1ccc(Cl)cc1)Oc1ccccc1 | 13.0 |

**C13H15NO (±3 kJ/mol)**

| isomer | ΔH relative to the lowest isomer listed (kJ/mol) |
| --- | --- |
| CN(C)c1ccc2cccc(CO)c2c1 | 73.8 |
| Cc1ccc(C2=CCC[C@@H]2C(N)=O)cc1 | 0.0 |
| C=C[C@@H]1CC(=O)N(Cc2ccccc2)C1 | 59.3 |

**C12H13NO (±1 kJ/mol)**

| isomer | ΔH relative to the lowest isomer listed (kJ/mol) |
| --- | --- |
| C=C/C=C(/CN)C(=O)c1ccccc1 | 5.4 |
| C=C/C=C(\CN)C(=O)c1ccccc1 | 0.0 |

**C8H15F3NP (±2 kJ/mol)**

| isomer | ΔH relative to the lowest isomer listed (kJ/mol) |
| --- | --- |
| CP(C)[C@@H]1CC[C@@H](C(F)(F)F)CN1 | 0.0 |
| CP(C)[C@@H]1NCCC[C@H]1C(F)(F)F | 16.6 |
| C[P@@](CC(F)(F)F)[C@@H]1CCCCN1 | 13.1 |

**C4H5NO2S2 (±1.7 kJ/mol)**

| isomer | ΔH relative to the lowest isomer listed (kJ/mol) |
| --- | --- |
| CS(=O)(=O)c1nccs1 | 5.5 |
| CS(=O)(=O)c1cncs1 | 0.0 |

**C12H16N2OS (±1.1 kJ/mol)**

| isomer | ΔH relative to the lowest isomer listed (kJ/mol) |
| --- | --- |
| O=C(Nc1cncs1)[C@@H]1CC[C@@H]2CCC[C@@H]21 | 0.4 |
| O=C(Nc1cncs1)[C@@H]1CC[C@H]2CCC[C@@H]21 | 33.0 |
| O=C(Nc1cncs1)[C@@H]1CC[C@H]2CCC[C@H]21 | 0.0 |
| O=C(Nc1cncs1)[C@@H]1CC[C@@H]2CCC[C@H]21 | 32.2 |